## Calculated enthalpies of isomers (gas phase, 298.15 K)

### C16H16N2O2 (±0.04 eV)

{"isomer": "CCc1ccc(NC(=O)c2ccccn2)c(C(C)=O)c1", "delta_h_relative_to_the_lowest_isomer_listed_ev": 0.000}
{"isomer": "Nc1cccnc1C(=O)Oc1cccc2c1CCCC2", "delta_h_relative_to_the_lowest_isomer_listed_ev": 0.175}
{"isomer": "O=C(O[C@H]1CCc2nc[nH]c21)c1ccc2c(c1)CCC2", "delta_h_relative_to_the_lowest_isomer_listed_ev": 0.349}
{"isomer": "CCOc1ccc(Nc2cc3c(N)cccc3o2)cc1", "delta_h_relative_to_the_lowest_isomer_listed_ev": 1.257}
{"isomer": "CCOc1ccc(COc2[nH]nc3ccccc23)cc1", "delta_h_relative_to_the_lowest_isomer_listed_ev": 2.118}
{"isomer": "C#C[C@]1(C(=O)OC)C[C@H]1[C@H](C)c1cccc2nc[nH]c12", "delta_h_relative_to_the_lowest_isomer_listed_ev": 2.588}

### C11H12N2O2 (±0.011 eV)

{"isomer": "C=C[C@H]1CC[C@@H](C#CC#N)C[C@@H]1[N+](=O)[O-]", "delta_h_relative_to_the_lowest_isomer_listed_ev": 0.000}
{"isomer": "C=C[C@H]1CC[C@H](C#CC#N)C[C@@H]1[N+](=O)[O-]", "delta_h_relative_to_the_lowest_isomer_listed_ev": 0.008}
{"isomer": "C=C[C@H]1CC[C@H](C#CC#N)C[C@H]1[N+](=O)[O-]", "delta_h_relative_to_the_lowest_isomer_listed_ev": 0.076}
{"isomer": "C=C[C@H]1CC[C@@H](C#CC#N)C[C@H]1[N+](=O)[O-]", "delta_h_relative_to_the_lowest_isomer_listed_ev": 0.081}

### C10H20N2O (±0.01 eV)

{"isomer": "CC(=O)C[C@H](C)N1CNC[C@H](C)C1", "delta_h_relative_to_the_lowest_isomer_listed_ev": 0.000}
{"isomer": "CC(=O)C[C@H](C)N1CNC[C@@H](C)C1", "delta_h_relative_to_the_lowest_isomer_listed_ev": 0.019}

### C10H9NO4 (±0.011 eV)

{"isomer": "O=C(O)[C@H]1C[C@@H]1c1ccc([N+](=O)[O-])cc1", "delta_h_relative_to_the_lowest_isomer_listed_ev": 0.000}
{"isomer": "O=C(O)[C@H]1C[C@H]1c1ccc([N+](=O)[O-])cc1", "delta_h_relative_to_the_lowest_isomer_listed_ev": 0.132}

### C3H7N3O2 (±0.016 eV)

{"isomer": "NC/C(=N/O)C(N)=O", "delta_h_relative_to_the_lowest_isomer_listed_ev": 0.000}
{"isomer": "NC/N=C/C[N+](=O)[O-]", "delta_h_relative_to_the_lowest_isomer_listed_ev": 2.343}
{"isomer": "NC/C=N/C[N+](=O)[O-]", "delta_h_relative_to_the_lowest_isomer_listed_ev": 2.419}

### C7H11F3O (±0.009 eV)

{"isomer": "CC[C@H]1CO[C@@H](C(F)(F)F)C1", "delta_h_relative_to_the_lowest_isomer_listed_ev": 0.000}
{"isomer": "CC[C@H]1CO[C@H](C(F)(F)F)C1", "delta_h_relative_to_the_lowest_isomer_listed_ev": 0.004}

### C9H16F2Si (±0.01 eV)

{"isomer": "C[Si](C)(C)/C=C/[C@H]1C[C@@H]1C(F)F", "delta_h_relative_to_the_lowest_isomer_listed_ev": 0.000}
{"isomer": "C[Si](C)(C)/C=C\\[C@H]1C[C@@H]1C(F)F", "delta_h_relative_to_the_lowest_isomer_listed_ev": 0.009}
{"isomer": "C[Si](C)(C)/C=C/[C@H]1C[C@H]1C(F)F", "delta_h_relative_to_the_lowest_isomer_listed_ev": 0.020}
{"isomer": "C[Si](C)(C)/C=C\\[C@H]1C[C@H]1C(F)F", "delta_h_relative_to_the_lowest_isomer_listed_ev": 0.100}

### C6H12N2O2 (±0.009 eV)

{"isomer": "CN/C(=N\\O)[C@H]1CCOC1", "delta_h_relative_to_the_lowest_isomer_listed_ev": 0.000}
{"isomer": "CN/C(=N/O)[C@H]1CCOC1", "delta_h_relative_to_the_lowest_isomer_listed_ev": 0.007}